## Computed vibrations (gas phase, harmonic)

### CCO[C@@H]1CCC[C@H]([N+](=O)[O-])[C@@H]2[C@@H](C)[C@]21NC(C)=O, C13H22N2O4

Harmonic vibrations (cm^-1): 37, 43, 45, 56, 67, 76, 101, 109, 132, 144, 168, 181, 209, 218, 223, 250, 286, 298, 310, 337, 360, 378, 401, 427, 432, 462, 493, 515, 533, 551, 627, 628, 645, 655, 745, 764, 813, 831, 855, 884, 894, 908, 927, 945, 985, 996, 999, 1031, 1052, 1059, 1067, 1069, 1094, 1101, 1121, 1125, 1136, 1158, 1165, 1172, 1194, 1209, 1248, 1260, 1279, 1295, 1301, 1315, 1326, 1338, 1342, 1370, 1376, 1381, 1391, 1391, 1404, 1406, 1408, 1422, 1447, 1476, 1492, 1494, 1494, 1496, 1497, 1501, 1503, 1506, 1523, 1525, 1544, 1607, 1756, 2971, 2987, 3033, 3037, 3040, 3047, 3053, 3060, 3076, 3079, 3088, 3090, 3110, 3113, 3122, 3127, 3131, 3134, 3139, 3159, 3185, 3639
Zero-point energy: 923 kJ/mol
Entropy at 298.15 K (vibrations below 60 cm^-1 counted as 60): 608.3 J/(mol K)
Rotational constants (GHz): 0.531, 0.319, 0.282

### CCO[C@@H]1CCC[C@]1(Cl)Cc1c[nH]c2c1SCC2, C14H20ClNOS

Harmonic vibrations (cm^-1): 15, 60, 72, 80, 98, 117, 131, 136, 157, 175, 184, 219, 231, 255, 286, 299, 319, 324, 380, 421, 439, 452, 482, 498, 534, 610, 627, 648, 664, 685, 704, 740, 753, 770, 786, 821, 844, 864, 888, 904, 935, 960, 971, 972, 1005, 1035, 1044, 1061, 1078, 1085, 1116, 1135, 1141, 1147, 1152, 1182, 1190, 1192, 1197, 1230, 1255, 1263, 1277, 1289, 1302, 1307, 1313, 1327, 1338, 1351, 1360, 1376, 1380, 1404, 1439, 1442, 1473, 1475, 1481, 1483, 1489, 1491, 1507, 1512, 1514, 1528, 1541, 1608, 3001, 3011, 3038, 3043, 3046, 3048, 3059, 3062, 3071, 3081, 3082, 3097, 3108, 3120, 3125, 3132, 3135, 3138, 3271, 3688
Zero-point energy: 846 kJ/mol
Entropy at 298.15 K (vibrations below 60 cm^-1 counted as 60): 566.8 J/(mol K)
Rotational constants (GHz): 0.526, 0.282, 0.205

### CCO[C@@H]1CCC[C@@H]1C, C8H16O

Harmonic vibrations (cm^-1): 56, 57, 92, 130, 180, 219, 251, 271, 326, 363, 464, 521, 608, 704, 781, 822, 845, 875, 906, 922, 924, 979, 1004, 1026, 1049, 1074, 1122, 1134, 1160, 1189, 1191, 1218, 1229, 1256, 1300, 1305, 1307, 1331, 1338, 1355, 1376, 1395, 1407, 1414, 1443, 1486, 1492, 1493, 1502, 1508, 1510, 1518, 1535, 2984, 3002, 3020, 3021, 3037, 3048, 3051, 3056, 3070, 3094, 3104, 3105, 3121, 3128, 3129, 3133
Zero-point energy: 605 kJ/mol
Entropy at 298.15 K (vibrations below 60 cm^-1 counted as 60): 416.5 J/(mol K)
Rotational constants (GHz): 2.302, 1.163, 0.937

### CCO[C@@H]1CCC[C@H]1C(F)F, C8H14F2O

Harmonic vibrations (cm^-1): 26, 68, 76, 79, 142, 177, 212, 241, 257, 312, 345, 455, 476, 548, 583, 626, 702, 802, 825, 864, 905, 929, 939, 948, 1021, 1049, 1058, 1082, 1126, 1141, 1159, 1171, 1177, 1188, 1203, 1216, 1256, 1286, 1310, 1316, 1335, 1346, 1354, 1384, 1390, 1410, 1414, 1430, 1448, 1493, 1498, 1499, 1509, 1519, 1534, 2978, 2991, 3031, 3041, 3050, 3053, 3071, 3081, 3103, 3108, 3113, 3130, 3131, 3136
Zero-point energy: 567 kJ/mol
Entropy at 298.15 K (vibrations below 60 cm^-1 counted as 60): 447.7 J/(mol K)
Rotational constants (GHz): 1.467, 0.706, 0.544